## Geometry of O/N=C/[C@@H]1CCCC[C@@H]1CNC1CCCCC1, C14H26N2O (calculated, isolated molecules, Å, at the energy minimum)

Rotational constants (GHz): 0.675, 0.247, 0.195

43
C14H26N2O
O -3.6288 1.2707 -1.6160
N -2.3130 1.5013 -1.1748
C -1.5918 1.9314 -2.1311
C -0.1520 2.2890 -1.9351
C 0.6972 1.7823 -3.1053
C 2.1299 2.2890 -2.9841
C 2.7373 1.8915 -1.6433
C 1.8722 2.3761 -0.4829
C 0.4321 1.8652 -0.5819
C 0.3508 0.3509 -0.3171
N -0.3904 0.0970 0.9112
C -0.5644 -1.3188 1.2113
C -1.7062 -1.4794 2.2062
C -1.9087 -2.9351 2.6108
C -0.6233 -3.5280 3.1770
C 0.5228 -3.3777 2.1829
C 0.7157 -1.9178 1.7850
H -4.0680 0.9698 -0.8177
H -2.0358 2.0638 -3.1175
H -0.1065 3.3863 -1.9733
H 0.2558 2.1091 -4.0494
H 0.6903 0.6885 -3.1143
H 2.1277 3.3801 -3.0694
H 2.7350 1.9068 -3.8071
H 3.7463 2.2953 -1.5501
H 2.8319 0.8027 -1.6045
H 2.2976 2.0577 0.4706
H 1.8662 3.4704 -0.4804
H -0.1531 2.3477 0.2029
H -0.1011 -0.1734 -1.1724
H 1.3555 -0.0570 -0.1997
H -1.3065 0.5131 0.7823
H -0.8260 -1.8845 0.2986
H -1.4741 -0.8761 3.0887
H -2.6244 -1.0740 1.7721
H -2.2133 -3.5150 1.7344
H -2.7184 -3.0121 3.3377
H -0.7697 -4.5785 3.4326
H -0.3650 -3.0064 4.1033
H 0.3026 -3.9717 1.2904
H 1.4473 -3.7749 2.6044
H 1.5309 -1.8307 1.0650
H 0.9952 -1.3247 2.6603